**Acidities of NC(=O)c1coc(S)n1, computed (isolated molecules, 298.15 K, ±0.5 kcal/mol)**

ion formed	atom	deprotonation enthalpy (kcal/mol)
NC(=O)c1coc([S-])n1	S	322.2
[NH-]C(=O)c1coc(S)n1	N	357.2